# Bond dissociation enthalpies, computed (isolated molecules, 298.15 K, some bonds left out, from a machine-learned potential, ±3 kJ/mol)

## COc1ccc(-c2cc(OC)n[nH]2)cc1

bond: radicals formed; bond dissociation enthalpy (kJ/mol)
- C-C: COc1cc[c]cc1 + COc1c[c][nH]n1; 529.8
- C-H: COc1ccc(-c2[c]c(OC)n[nH]2)cc1 + hydrogen atom ([H]); 508.5
- C-H: COc1[c]cc(-c2cc(OC)n[nH]2)cc1 + hydrogen atom ([H]); 471.4
- C-H: COc1c[c]c(-c2cc(OC)n[nH]2)cc1 + hydrogen atom ([H]); 467.8
- C-O: COc1ccc(-c2c[c]n[nH]2)cc1 + methoxy radical (C[O]); 451.0
- C-O: methoxy radical (C[O]) + COc1cc(-c2cc[c]cc2)[nH]n1; 427.7
- C-H: [CH2]Oc1cc(-c2ccc(OC)cc2)[nH]n1 + hydrogen atom ([H]); 412.0
- C-H: [CH2]Oc1ccc(-c2cc(OC)n[nH]2)cc1 + hydrogen atom ([H]); 409.2
- N-H: COC1=N[N]C(c2ccc(OC)cc2)=C1 + hydrogen atom ([H]); 391.4
- C-O: COc1ccc(-c2cc([O])n[nH]2)cc1 + methyl radical ([CH3]); 270.4
- C-O: methyl radical ([CH3]) + COc1cc(-c2ccc([O])cc2)[nH]n1; 261.9

## FC(F)(F)C1CCN(c2ccccc2)CC1

- C-F: fluorine atom ([F]) + F[C](F)C1CCN(c2ccccc2)CC1; 534.4
- C-H: FC(F)(F)C1CCN(c2cc[c]cc2)CC1 + hydrogen atom ([H]); 475.0
- C-H: FC(F)(F)C1CCN(c2c[c]ccc2)CC1 + hydrogen atom ([H]); 469.6
- C-H: FC(F)(F)C1CCN(c2[c]cccc2)CC1 + hydrogen atom ([H]); 466.7
- C-H: FC(F)(F)C1[CH]CN(c2ccccc2)CC1 + hydrogen atom ([H]); 425.1
- C-C: F[C](F)F + [CH]1CCN(c2ccccc2)CC1; 422.6
- C-H: FC(F)(F)[C]1CCN(c2ccccc2)CC1 + hydrogen atom ([H]); 418.2
- C-N: FC(F)(F)C1CC[N]CC1 + phenyl radical ([c]1ccccc1); 402.1
- C-H: FC(F)(F)C1C[CH]N(c2ccccc2)CC1 + hydrogen atom ([H]); 379.3

## COCN(C)C(=O)CS

- C-H: [CH2]OCN(C)C(=O)CS + hydrogen atom ([H]); 406.9
- C-H: CO[CH]N(C)C(=O)CS + hydrogen atom ([H]); 396.3
- C-H: [CH2]N(COC)C(=O)CS + hydrogen atom ([H]); 392.1
- C-N: C[N]COC + O=[C]CS; 384.6
- C-N: COC[N]C(=O)CS + methyl radical ([CH3]); 377.5
- C-N: [CH2]OC + C[N]C(=O)CS; 377.0
- S-H: COCN(C)C(=O)C[S] + hydrogen atom ([H]); 367.1
- C-O: methyl radical ([CH3]) + CN(C[O])C(=O)CS; 352.6
- C-H: COCN(C)C(=O)[CH]S + hydrogen atom ([H]); 352.2
- C-O: methoxy radical (C[O]) + [CH2]N(C)C(=O)CS; 342.0
- C-C: COCN(C)[C]=O + [CH2]S; 326.4
- C-S: [CH2]C(=O)N(C)COC + sulfanyl radical ([SH]); 295.0

## CC(C)C#CC1CCCCC1

- C-C: [C]#CC(C)C + [CH]1CCCCC1; 517.6
- C-C: isopropyl radical (C[CH]C) + [C]#CC1CCCCC1; 511.9
- C-H: [CH2]C(C)C#CC1CCCCC1 + hydrogen atom ([H]); 429.5
- C-H: CC(C)C#CC1[CH]CCCC1 + hydrogen atom ([H]); 418.3
- C-H: CC(C)C#CC1CC[CH]CC1 + hydrogen atom ([H]); 414.9
- C-H: CC(C)C#CC1C[CH]CCC1 + hydrogen atom ([H]); 414.2
- C-H: CC(C)C#C[C]1CCCCC1 + hydrogen atom ([H]); 364.4
- C-H: C[C](C)C#CC1CCCCC1 + hydrogen atom ([H]); 361.1
- C-C: methyl radical ([CH3]) + C[CH]C#CC1CCCCC1; 324.7

## CC(C)(C)c1ccc2cc(C3CC3)oc2c1

- C-C: CC(C)(C)c1ccc2c[c]oc2c1 + [CH]1CC1; 508.6
- C-H: CC(C)(C)c1ccc2[c]c(C3CC3)oc2c1 + hydrogen atom ([H]); 501.3
- C-H: CC(C)(C)c1[c]c2oc(C3CC3)cc2cc1 + hydrogen atom ([H]); 473.3
- C-H: CC(C)(C)c1c[c]c2cc(C3CC3)oc2c1 + hydrogen atom ([H]); 470.9
- C-H: CC(C)(C)c1[c]cc2cc(C3CC3)oc2c1 + hydrogen atom ([H]); 464.3
- C-H: CC(C)(C)c1ccc2cc(C3[CH]C3)oc2c1 + hydrogen atom ([H]); 455.7
- C-H: [CH2]C(C)(C)c1ccc2cc(C3CC3)oc2c1 + hydrogen atom ([H]); 426.8
- C-C: tert-butyl radical (C[C](C)C) + [c]1ccc2cc(C3CC3)oc2c1; 412.2
- C-H: CC(C)(C)c1ccc2cc([C]3CC3)oc2c1 + hydrogen atom ([H]); 398.2
- C-C: methyl radical ([CH3]) + C[C](C)c1ccc2cc(C3CC3)oc2c1; 311.9

## Nc1cnccc1CO

- C-H: Nc1cnc[c]c1CO + hydrogen atom ([H]); 471.5
- C-H: Nc1cn[c]cc1CO + hydrogen atom ([H]); 453.2
- C-N: amino radical ([NH2]) + OCc1[c]cncc1; 446.1
- C-H: Nc1[c]nccc1CO + hydrogen atom ([H]); 445.6
- O-H: Nc1cnccc1C[O] + hydrogen atom ([H]); 445.0
- C-C: Nc1[c]ccnc1 + [CH2]O; 425.4
- N-H: [NH]c1cnccc1CO + hydrogen atom ([H]); 378.9
- C-O: [CH2]c1ccncc1N + hydroxyl radical ([OH]); 348.7
- C-H: Nc1cnccc1[CH]O + hydrogen atom ([H]); 347.4

## CC1CCC(NCc2ncnnc2C(=O)OCC(=O)O)CC1

- O-H: CC1CCC(NCc2ncnnc2C(=O)OCC([O])=O)CC1 + hydrogen atom ([H]); 465.3
- C-H: CC1CCC(NCc2n[c]nnc2C(=O)OCC(=O)O)CC1 + hydrogen atom ([H]); 461.0
- C-O: CC1CCC(NCc2ncnnc2C(=O)OC[C]=O)CC1 + hydroxyl radical ([OH]); 456.2
- C-C: CC1CCC(NCc2[c]nncn2)CC1 + O=[C]OCC(=O)O; 429.2
- C-O: CC1CCC(NCc2ncnnc2[C]=O)CC1 + [O]CC(=O)O; 428.0
- C-H: [CH2]C1CCC(NCc2ncnnc2C(=O)OCC(=O)O)CC1 + hydrogen atom ([H]); 427.6
- C-H: CC1C[CH]C(NCc2ncnnc2C(=O)OCC(=O)O)CC1 + hydrogen atom ([H]); 419.0
- C-H: CC1[CH]CC(NCc2ncnnc2C(=O)OCC(=O)O)CC1 + hydrogen atom ([H]); 417.4
- N-H: CC1CCC([N]Cc2ncnnc2C(=O)OCC(=O)O)CC1 + hydrogen atom ([H]); 409.9
- C-H: C[C]1CCC(NCc2ncnnc2C(=O)OCC(=O)O)CC1 + hydrogen atom ([H]); 407.9
- C-H: CC1CCC(NCc2ncnnc2C(=O)O[CH]C(=O)O)CC1 + hydrogen atom ([H]); 400.9
- C-C: [CH2]NC1CCC(C)CC1 + O=C(O)COC(=O)c1[c]ncnn1; 394.9
- C-H: CC1CC[C](NCc2ncnnc2C(=O)OCC(=O)O)CC1 + hydrogen atom ([H]); 382.1
- C-C: [CH2]OC(=O)c1nncnc1CNC1CCC(C)CC1 + O=[C]O; 376.2
- C-C: methyl radical ([CH3]) + O=C(O)COC(=O)c1nncnc1CNC1CC[CH]CC1; 375.9
- C-N: CC1CC[CH]CC1 + [NH]Cc1ncnnc1C(=O)OCC(=O)O; 359.5
- C-O: CC1CCC(NCc2ncnnc2C([O])=O)CC1 + [CH2]C(=O)O; 355.4
- C-H: CC1CCC(N[CH]c2ncnnc2C(=O)OCC(=O)O)CC1 + hydrogen atom ([H]); 315.3
- C-N: CC1CCC([NH])CC1 + [CH2]c1ncnnc1C(=O)OCC(=O)O; 313.1

## CC(=O)NCc1ccc(OCc2nnno2)cc1

- C-H: CC(=O)NCc1[c]cc(OCc2nnno2)cc1 + hydrogen atom ([H]); 471.5
- C-H: CC(=O)NCc1c[c]c(OCc2nnno2)cc1 + hydrogen atom ([H]); 470.5
- N-H: CC(=O)[N]Cc1ccc(OCc2nnno2)cc1 + hydrogen atom ([H]); 452.1
- C-O: CC(=O)NCc1cc[c]cc1 + [O]Cc1nnno1; 431.2
- C-H: [CH2]C(=O)NCc1ccc(OCc2nnno2)cc1 + hydrogen atom ([H]); 412.3
- C-N: acetyl radical (C[C]=O) + [NH]Cc1ccc(OCc2nnno2)cc1; 408.6
- C-C: [CH2]NC(C)=O + [c]1ccc(OCc2nnno2)cc1; 408.5
- C-C: methyl radical ([CH3]) + O=[C]NCc1ccc(OCc2nnno2)cc1; 371.4
- C-H: CC(=O)NCc1ccc(O[CH]c2nnno2)cc1 + hydrogen atom ([H]); 360.7
- C-H: CC(=O)N[CH]c1ccc(OCc2nnno2)cc1 + hydrogen atom ([H]); 351.0
- C-N: CC([NH])=O + [CH2]c1ccc(OCc2nnno2)cc1; 349.6
- C-O: CC(=O)NCc1ccc([O])cc1 + [CH2]c1nnno1; 227.5